Computed conformers (isolated molecules, atoms numbered as in the SMILES, hydrogens last, ±0.004 eV)

O=[N+]([O-])O[C@H]1C[C@H]([N+](=O)[O-])CO1

conformer: shape | energy above the lowest (eV)
- 1: O1-N2-O4-C5 169°; N2-O4-C5-C6 172°; C6-C7-N8-O9 -7° | 0.000
- 2: O1-N2-O4-C5 167°; N2-O4-C5-C6 173°; C6-C7-N8-O9 129° | 0.025
- 3: O1-N2-O4-C5 -176°; N2-O4-C5-C6 -63°; C6-C7-N8-O9 -23° | 0.107
- 4: O1-N2-O4-C5 1°; N2-O4-C5-C6 79°; C6-C7-N8-O9 -57° | 0.108

O=[N+]([O-])O[C@H]1C[C@@H]([N+](=O)[O-])CO1

- 1: O1-N2-O4-C5 -15°; N2-O4-C5-C6 174°; C6-C7-N8-O9 155° | 0.000
- 2: O1-N2-O4-C5 167°; N2-O4-C5-C6 173°; C6-C7-N8-O9 -22° | 0.000
- 3: O1-N2-O4-C5 168°; N2-O4-C5-C6 171°; C6-C7-N8-O9 -158° | 0.014
- 4: O1-N2-O4-C5 -175°; N2-O4-C5-C6 74°; C6-C7-N8-O9 -12° | 0.044
- 5: O1-N2-O4-C5 3°; N2-O4-C5-C6 -59°; C6-C7-N8-O9 156° | 0.128

O=[N+]([O-])O[C@H]1CCCO1

- 1: O1-N2-O4-C5 -12°; N2-O4-C5-C6 175° | 0.000
- 2: O1-N2-O4-C5 -13°; N2-O4-C5-C6 172° | 0.011
- 3: O1-N2-O4-C5 -180°; N2-O4-C5-C6 82° | 0.065
- 4: O1-N2-O4-C5 -178°; N2-O4-C5-C6 74° | 0.091
- 5: O1-N2-O4-C5 -178°; N2-O4-C5-C6 -62° | 0.158

O[C@H]1C[C@H](Br)CO1

- 1: H8-O1-C2-C3 -172° | 0.000
- 2: H8-O1-C2-C3 -178° | 0.002

O[C@H]1C[C@@H](Br)CO1

- 1: H8-O1-C2-C3 -178° | 0.000
- 2: H8-O1-C2-C3 -58° | 0.023
- 3: H8-O1-C2-C3 -56° | 0.099

O[C@H]1C[C@H](Cc2ccccc2)CO1

- 1: H14-O1-C2-C3 -176°; C3-C4-C5-C6 -179°; C4-C5-C6-C7 100° | 0.000
- 2: H14-O1-C2-C3 -169°; C3-C4-C5-C6 -178°; C4-C5-C6-C7 -73° | 0.001
- 3: H14-O1-C2-C3 -169°; C3-C4-C5-C6 -179°; C4-C5-C6-C7 -79° | 0.002
- 4: H14-O1-C2-C3 -171°; C3-C4-C5-C6 64°; C4-C5-C6-C7 74° | 0.004
- 5: H14-O1-C2-C3 -168°; C3-C4-C5-C6 -56°; C4-C5-C6-C7 -93° | 0.037